Bond dissociation enthalpy by substituent, computed (gas phase, 298.15 K, ±2 kJ/mol)

substituent: molecule, product, bond dissociation enthalpy (kJ/mol)
4-pyridyl: C=COCC(=C)c1ccncc1, C=CO[CH]C(=C)c1ccncc1 + [H], 349.6
oxiranyl: C=COCC(=C)C1CO1, C=CO[CH]C(=C)C1CO1 + [H], 349.8
4-chlorophenyl: C=COCC(=C)c1ccc(Cl)cc1, C=CO[CH]C(=C)c1ccc(Cl)cc1 + [H], 350.1
dihydroxyboryl: C=COCC(=C)B(O)O, C=CO[CH]C(=C)B(O)O + [H], 350.6
carbamoyl: C=COCC(=C)C(N)=O, C=CO[CH]C(=C)C(N)=O + [H], 350.7
ethynyl: C#CC(=C)COC=C, C#CC(=C)[CH]OC=C + [H], 353.8
propynyl: C=COCC(=C)C#CC, C=CO[CH]C(=C)C#CC + [H], 354.7
hydroxymethyl: C=COCC(=C)CO, C=CO[CH]C(=C)CO + [H], 355.0